# Tautomers, computed (isolated molecules, 298.15 K, from a machine-learned potential, ±2 kJ/mol)

| tautomer A | tautomer B | ΔH (A to B) (kJ/mol) | ΔG (A to B) (kJ/mol) | B at equilibrium (%) |
| --- | --- | --- | --- | --- |
| CN(C)C1CCCC1=C(N)O | CN(C)C1CCCC1C(N)=O | -73 | -74 | >99 |
| CN(C)C1CCCC1C(=N)O | CN(C)C1CCCC1C(N)=O | -55 | -58 | >99 |